Enthalpies of isomers, calculated (isolated molecules, 298.15 K):

C10H12O2S (±2 kJ/mol)

isomer	relative enthalpy (kJ/mol)
CSc1cccc(OCC(C)=O)c1	0
CO[C@H]1CC[C@@H](c2cccs2)C1=O	30
CS(=O)(=O)/C=C/Cc1ccccc1	33

C6H6F2O (±0.8 kJ/mol)

isomer	relative enthalpy (kJ/mol)
C=C/C=C(/C=O)C(F)F	0
C=C/C=C(\C=O)C(F)F	7

C7H9NO2 (±0.8 kJ/mol)

isomer	relative enthalpy (kJ/mol)
CC#C/C=N/CCC(=O)O	0
CC#C/C=N\CCC(=O)O	1

C5H9BN2O4 (±2 kJ/mol)

isomer	relative enthalpy (kJ/mol)
CC(=O)N/C=N\C(=O)CB(O)O	0
CC(=O)N[C@H]1NC(=O)[C@H]1B(O)O	20
N#C[C@](N)(CB(O)O)CC(=O)O	33
CC(=O)N[C@H]1C(=O)N[C@@H]1B(O)O	39
CC(=O)NC[C@](O)(C#N)B(O)O	53
CC(=O)OC[C@](N)(C#N)B(O)O	76
COC(=O)C[C@](N)(C#N)B(O)O	86
C=C[C@H](N/C=C\B(O)O)[N+](=O)[O-]	422

C10H11F3O3 (±3 kJ/mol)

isomer	relative enthalpy (kJ/mol)
CO[C@](O)(Cc1ccccc1)OC(F)(F)F	0
OC[C@H](COc1ccccc1)OC(F)(F)F	55

C6H9FO2 (±0.8 kJ/mol)

isomer	relative enthalpy (kJ/mol)
CC(=O)C[C@H]1O[C@@H]1CF	0
CC(=O)C[C@H]1O[C@H]1CF	6

C6H7O3P (±1.9 kJ/mol)

isomer	relative enthalpy (kJ/mol)
O=P(O)(O)c1ccccc1	0
CP(C)C1=CC(=O)OC1=O	301
O=C(O)C[P@H]c1ccco1	354

C8H12F3NO2S2 (±1.1 kJ/mol)

isomer	relative enthalpy (kJ/mol)
CCO[C@H]1C[C@H]2O[C@H](C(F)(F)F)S[C@@]2(S)N1	0
CCO[C@H]1C[C@H]2O[C@@H](C(F)(F)F)S[C@@]2(S)N1	1
CCO[C@H]1C[C@H]2O[C@H](C(F)(F)F)S[C@]2(S)N1	50
CCO[C@H]1C[C@H]2O[C@@H](C(F)(F)F)S[C@]2(S)N1	54